Bond strengths, calculated (isolated molecules, 298.15 K, ±0.5 kcal/mol):

CC(=O)NC=C(C)O

bond	radicals formed	bond dissociation enthalpy (kcal/mol)
C-N	CC([NH])=O + [CH]=C(C)O	113.0
C-O	C[C]=CNC(C)=O + [OH] (hydroxyl radical)	112.4
C-H	CC(=O)N[C]=C(C)O + [H] (hydrogen atom)	111.2
C-C	CC(=O)NC=[C]O + [CH3] (methyl radical)	102.1
C-H	[CH2]C(=O)NC=C(C)O + [H] (hydrogen atom)	97.4
C-C	[CH3] (methyl radical) + CC(O)=CN[C]=O	91.0
C-H	[CH2]C(O)=CNC(C)=O + [H] (hydrogen atom)	87.2
N-H	CC(=O)[N]C=C(C)O + [H] (hydrogen atom)	84.9
O-H	CC(=O)NC=C(C)[O] + [H] (hydrogen atom)	74.5
C-N	C[C]=O (acetyl radical) + CC(O)=C[NH]	74.3

CC(=O)NC=C(O)CF

bond	radicals formed	bond dissociation enthalpy (kcal/mol)
C-N	CC([NH])=O + [CH]=C(O)CF	114.4
C-O	CC(=O)NC=[C]CF + [OH] (hydroxyl radical)	113.1
C-H	CC(=O)N[C]=C(O)CF + [H] (hydrogen atom)	112.8
C-C	CC(=O)NC=[C]O + [CH2]F	102.2
C-H	[CH2]C(=O)NC=C(O)CF + [H] (hydrogen atom)	97.5
C-F	[CH2]C(O)=CNC(C)=O + [F] (fluorine atom)	96.6
C-C	[CH3] (methyl radical) + O=[C]NC=C(O)CF	91.1
N-H	CC(=O)[N]C=C(O)CF + [H] (hydrogen atom)	88.7
C-H	CC(=O)NC=C(O)[CH]F + [H] (hydrogen atom)	87.2
C-N	C[C]=O (acetyl radical) + [NH]C=C(O)CF	76.6
O-H	CC(=O)NC=C([O])CF + [H] (hydrogen atom)	75.3